A distorted molecule, computed positions (Å), displacements from the relaxed shape (Å), forces (eV/Å, ±0.009) and work on the way back, half of force times distance (eV). Atoms in the order of the SMILES, hydrogens last

# C=CC/C(=N\CCCO)OC

C1: at (-1.322, 1.269, -2.013); moved by (-0.002, -0.028, -0.011); force (1.063, 0.914, 1.324); work (0.021)
C2: at (-2.021, 0.145, -1.952); moved by (-0.005, -0.018, 0.004); force (0.490, 0.269, 0.588); work (0.002)
C3: at (-2.044, -0.780, -0.777); moved by (-0.006, 0.026, 0.029); force (2.290, -1.705, -2.232); work (0.061)
C4: at (-1.235, -0.338, 0.352); moved by (-0.006, 0.010, -0.024); force (1.288, 0.463, 2.259); work (0.029)
N5: at (0.020, -0.483, 0.586); moved by (0.000, -0.039, 0.023); force (-0.961, 0.644, -0.483); work (0.018)
C6: at (0.873, -1.042, -0.448); moved by (0.006, 0.011, 0.008); force (0.442, -0.715, 0.333); work (0.001)
C7: at (2.165, -0.237, -0.640); moved by (0.010, 0.019, -0.020); force (-0.102, -1.117, 1.987); work (0.031)
C8: at (2.980, -0.166, 0.667); moved by (0.012, -0.014, 0.006); force (-1.368, 0.184, 0.538); work (0.008)
O9: at (2.337, 0.671, 1.676); moved by (-0.014, 0.005, 0.038); force (-0.733, -1.166, -0.970); work (0.016)
O10: at (-2.011, 0.268, 1.296); moved by (0.010, 0.020, 0.009); force (-0.203, -0.217, -1.061); work (0.008)
C11: at (-1.368, 0.846, 2.407); moved by (-0.012, 0.044, -0.015); force (-0.306, -2.450, 1.088); work (0.060)
H12: at (-1.375, 1.934, -2.858); moved by (-0.006, -0.006, 0.011); force (0.027, -0.033, -0.142); work (0.001)
H13: at (-0.668, 1.613, -1.144); moved by (0.026, -0.002, 0.035); force (-0.950, -0.546, -1.269); work (0.034)
H14: at (-2.627, -0.142, -2.770); moved by (0.005, -0.026, 0.032); force (-0.568, -0.250, -0.746); work (0.010)
H15: at (-3.019, -0.923, -0.493); moved by (0.047, 0.025, -0.021); force (-2.321, -0.307, 0.899); work (0.068)
H16: at (-1.665, -1.809, -1.126); moved by (0.011, -0.030, 0.018); force (-0.475, 1.350, 0.475); work (0.019)
H17: at (1.099, -2.081, -0.111); moved by (-0.020, -0.018, 0.008); force (0.142, 0.603, -0.383); work (0.008)
H18: at (0.397, -1.088, -1.409); moved by (0.031, 0.048, 0.014); force (-0.473, -0.184, -0.506); work (0.015)
H19: at (2.774, -0.739, -1.362); moved by (0.012, 0.006, 0.024); force (0.319, -0.297, -0.647); work (0.007)
H20: at (1.935, 0.740, -0.977); moved by (0.013, -0.009, 0.000); force (-0.190, 1.028, -0.370); work (0.006)
H21: at (3.142, -1.193, 1.058); moved by (-0.004, -0.033, -0.001); force (-0.064, 0.488, -0.149); work (0.008)
H22: at (3.920, 0.289, 0.470); moved by (-0.019, -0.004, 0.020); force (0.883, 0.306, -0.058); work (0.010)
H23: at (1.383, 0.382, 1.620); moved by (-0.037, -0.020, -0.018); force (1.139, 0.391, 0.191); work (0.027)
H24: at (-2.143, 1.290, 2.990); moved by (-0.003, 0.048, -0.038); force (-0.423, 0.302, 0.336); work (-0.001)
H25: at (-0.857, 0.051, 2.992); moved by (-0.024, 0.025, 0.015); force (-0.365, 0.439, -0.190); work (-0.008)
H26: at (-0.639, 1.528, 2.150); moved by (0.003, -0.035, 0.038); force (1.420, 1.605, -0.811); work (0.041)

Sum of the work: 0.499 eV. Energy above the relaxed shape: 0.496 eV